Computed interaction energies (gas phase, molecules kept rigid in the shapes that they have in contact, zero with the same shapes far apart, from a machine-learned potential, ±0.4 kJ/mol)

BrCCCBr and CC(C)=O, Br···C:

distance (Å),energy (kJ/mol)
3.16,-12.9
3.36,-21.3
3.56,-23.3
3.76,-22.1
3.96,-19.7
4.26,-15.6
4.56,-12.2
5.06,-8.0
5.56,-5.3
6.56,-2.6
7.56,-1.5
9.56,-0.6

[SiH3]C1C=C1 and C#C, Si···C:

distance (Å),energy (kJ/mol)
3.76,-5.4
3.96,-7.9
4.16,-8.5
4.36,-8.1
4.56,-7.3
4.86,-5.8
5.16,-4.4
5.66,-2.8
6.16,-1.7
7.16,-0.7
8.16,-0.3
10.16,-0.1

Cl/C=C/[C@@H]1CO1 and F, O···H:

distance (Å),energy (kJ/mol)
1.28,-0.1
1.48,-32.9
1.68,-39.5
1.88,-36.4
2.08,-30.4
2.38,-21.6
2.68,-14.8
3.18,-8.1
3.68,-4.6
4.68,-1.7
5.68,-0.8
7.68,-0.2

CSSC and CP, S···P:

distance (Å),energy (kJ/mol)
3.27,-7.7
3.47,-12.4
3.67,-13.5
3.87,-12.7
4.07,-11.2
4.37,-8.7
4.67,-6.6
5.17,-4.0
5.67,-2.4
6.67,-1.0
7.67,-0.5
9.67,-0.2

C=C=CCO and CSC, H···S:

distance (Å),energy (kJ/mol)
1.97,-10.6
2.17,-23.8
2.37,-26.8
2.57,-25.2
2.77,-22.0
3.07,-16.6
3.37,-12.1
3.87,-7.0
4.37,-4.2
5.37,-1.7
6.37,-0.7
8.37,-0.2

CC(=O)CCP and Cc1ccccc1, C···C:

distance (Å),energy (kJ/mol)
2.96,-12.1
3.16,-23.4
3.36,-25.9
3.56,-24.5
3.76,-21.6
4.06,-16.6
4.36,-12.4
4.86,-7.6
5.36,-4.6
6.36,-2.0
7.36,-1.0
9.36,-0.3